Computed bond lengths and angles (isolated molecules, atoms numbered as in the SMILES, hydrogens last)

C[C@H](C1CCCCC1)[C@@]1(N(C)C)CC[C@H](B(O)O)C1

| bond | length (Å) |
| --- | --- |
| C1-C2 | 1.529 |
| C2-C3 | 1.551 |
| C3-C4 | 1.532 |
| C4-C5 | 1.525 |
| C5-C6 | 1.524 |
| C6-C7 | 1.524 |
| C7-C8 | 1.526 |
| C2-C9 | 1.548 |
| C9-N10 | 1.490 |
| N10-C11 | 1.452 |
| N10-C12 | 1.453 |
| C9-C13 | 1.533 |
| C13-C14 | 1.541 |
| C14-C15 | 1.549 |
| C15-B16 | 1.580 |
| B16-O17 | 1.374 |
| B16-O18 | 1.378 |
| C15-C19 | 1.539 |
| C8-C3 | 1.533 |
| C19-C9 | 1.543 |
| C1-H20 | 1.086 |
| C1-H21 | 1.090 |
| C1-H22 | 1.090 |
| C2-H23 | 1.095 |
| C3-H24 | 1.094 |
| C4-H25 | 1.096 |
| C4-H26 | 1.092 |
| C5-H27 | 1.091 |
| C5-H28 | 1.095 |
| C6-H29 | 1.094 |
| C6-H30 | 1.091 |
| C7-H31 | 1.091 |
| C7-H32 | 1.095 |
| C8-H33 | 1.093 |
| C8-H34 | 1.091 |
| C11-H35 | 1.091 |
| C11-H36 | 1.086 |
| C11-H37 | 1.096 |
| C12-H38 | 1.086 |
| C12-H39 | 1.097 |
| C12-H40 | 1.090 |
| C13-H41 | 1.088 |
| C13-H42 | 1.088 |
| C14-H43 | 1.093 |
| C14-H44 | 1.089 |
| C15-H45 | 1.093 |
| O17-H46 | 0.959 |
| O18-H47 | 0.956 |
| C19-H48 | 1.089 |
| C19-H49 | 1.090 |

| angle | value (degrees) |
| --- | --- |
| C1-C2-C3 | 111.3 |
| C1-C2-C9 | 112.8 |
| C3-C2-C9 | 114.5 |
| C2-C3-C4 | 110.5 |
| C2-C3-C8 | 115.3 |
| C4-C3-C8 | 108.8 |
| C3-C4-C5 | 112.1 |
| C4-C5-C6 | 111.5 |
| C5-C6-C7 | 110.8 |
| C6-C7-C8 | 110.8 |
| C7-C8-C3 | 111.0 |
| C2-C9-N10 | 113.7 |
| C2-C9-C13 | 114.7 |
| C2-C9-C19 | 114.2 |

CC#CCC(=O)[C@H](O)C(F)F

| bond | length (Å) |
| --- | --- |
| C1-C2 | 1.460 |
| C2#C3 | 1.205 |
| C3-C4 | 1.461 |
| C4-C5 | 1.514 |
| C5=O6 | 1.208 |
| C5-C7 | 1.529 |
| C7-O8 | 1.395 |
| C7-C9 | 1.522 |
| C9-F10 | 1.357 |
| C9-F11 | 1.358 |
| C1-H12 | 1.088 |
| C1-H13 | 1.088 |
| C1-H14 | 1.088 |
| C4-H15 | 1.088 |
| C4-H16 | 1.092 |
| C7-H17 | 1.093 |
| O8-H18 | 0.968 |
| C9-H19 | 1.087 |

| angle | value (degrees) |
| --- | --- |
| C1-C2-C3 | 179.1 |
| C2-C3-C4 | 178.3 |
| C3-C4-C5 | 111.8 |
| C4-C5-O6 | 122.3 |
| C4-C5-C7 | 119.3 |
| O6-C5-C7 | 118.4 |
| C5-C7-O8 | 110.1 |
| C5-C7-C9 | 111.1 |
| O8-C7-C9 | 108.5 |
| C7-C9-F10 | 110.2 |
| C7-C9-F11 | 110.6 |
| F10-C9-F11 | 107.1 |

CC(=O)NC[C@](CN(C)C)([C@H](Cl)P(C)C)N1CC[C@@H](CN)[C@H]1NO

| bond | length (Å) |
| --- | --- |
| C1-C2 | 1.508 |
| C2=O3 | 1.220 |
| C2-N4 | 1.356 |
| N4-C5 | 1.442 |
| C5-C6 | 1.532 |
| C6-C7 | 1.545 |
| C7-N8 | 1.462 |
| N8-C9 | 1.454 |
| N8-C10 | 1.453 |
| C6-C11 | 1.564 |
| C11-Cl12 | 1.822 |
| C11-P13 | 1.867 |
| P13-C14 | 1.834 |
| P13-C15 | 1.833 |
| C6-N16 | 1.477 |
| N16-C17 | 1.474 |
| C17-C18 | 1.516 |
| C18-C19 | 1.524 |
| C19-C20 | 1.524 |
| C20-N21 | 1.455 |
| C19-C22 | 1.542 |
| C22-N23 | 1.473 |
| N23-O24 | 1.439 |
| C22-N16 | 1.457 |
| C1-H25 | 1.089 |
| C1-H26 | 1.088 |
| C1-H27 | 1.086 |
| N4-H28 | 1.005 |
| C5-H29 | 1.090 |
| C5-H30 | 1.090 |
| C7-H31 | 1.089 |
| C7-H32 | 1.097 |
| C9-H33 | 1.088 |
| C9-H34 | 1.089 |
| C9-H35 | 1.101 |
| C10-H36 | 1.100 |
| C10-H37 | 1.090 |
| C10-H38 | 1.089 |
| C11-H39 | 1.089 |
| C14-H40 | 1.090 |
| C14-H41 | 1.089 |
| C14-H42 | 1.090 |
| C15-H43 | 1.090 |
| C15-H44 | 1.090 |
| C15-H45 | 1.089 |
| C17-H46 | 1.093 |
| C17-H47 | 1.089 |
| C18-H48 | 1.088 |
| C18-H49 | 1.094 |
| C19-H50 | 1.097 |
| C20-H51 | 1.092 |
| C20-H52 | 1.092 |
| N21-H53 | 1.011 |
| N21-H54 | 1.011 |
| C22-H55 | 1.089 |
| N23-H56 | 1.017 |
| O24-H57 | 0.961 |

| angle | value (degrees) |
| --- | --- |
| C1-C2-O3 | 122.3 |
| C1-C2-N4 | 115.7 |
| O3-C2-N4 | 122.0 |
| C2-N4-C5 | 120.9 |
| N4-C5-C6 | 110.7 |
| C5-C6-C7 | 109.4 |
| C5-C6-C11 | 108.8 |
| C5-C6-N16 | 106.2 |
| C7-C6-C11 | 110.1 |
| C7-C6-N16 | 113.4 |
| C11-C6-N16 | 108.9 |
| C6-C7-N8 | 114.4 |
| C7-N8-C9 | 111.8 |
| C7-N8-C10 | 111.4 |

CC(=O)NC[C@](CN(C)C)([C@@H](Cl)P(C)C)N1CC[C@H](CN)[C@H]1NO

| bond | length (Å) |
| --- | --- |
| C1-C2 | 1.507 |
| C2=O3 | 1.223 |
| C2-N4 | 1.356 |
| N4-C5 | 1.443 |
| C5-C6 | 1.577 |
| C6-C7 | 1.534 |
| C7-N8 | 1.458 |
| N8-C9 | 1.456 |
| N8-C10 | 1.453 |
| C6-C11 | 1.550 |
| C11-Cl12 | 1.811 |
| C11-P13 | 1.875 |
| P13-C14 | 1.847 |
| P13-C15 | 1.833 |
| C6-N16 | 1.475 |
| N16-C17 | 1.468 |
| C17-C18 | 1.517 |
| C18-C19 | 1.525 |
| C19-C20 | 1.525 |
| C20-N21 | 1.461 |
| C19-C22 | 1.540 |
| C22-N23 | 1.461 |
| N23-O24 | 1.435 |
| C22-N16 | 1.470 |
| C1-H25 | 1.088 |
| C1-H26 | 1.088 |
| C1-H27 | 1.087 |
| N4-H28 | 1.004 |
| C5-H29 | 1.085 |
| C5-H30 | 1.089 |
| C7-H31 | 1.087 |
| C7-H32 | 1.096 |
| C9-H33 | 1.098 |
| C9-H34 | 1.086 |
| C9-H35 | 1.091 |
| C10-H36 | 1.090 |
| C10-H37 | 1.100 |
| C10-H38 | 1.090 |
| C11-H39 | 1.089 |
| C14-H40 | 1.092 |
| C14-H41 | 1.090 |
| C14-H42 | 1.090 |
| C15-H43 | 1.089 |
| C15-H44 | 1.091 |
| C15-H45 | 1.085 |
| C17-H46 | 1.100 |
| C17-H47 | 1.090 |
| C18-H48 | 1.088 |
| C18-H49 | 1.088 |
| C19-H50 | 1.091 |
| C20-H51 | 1.096 |
| C20-H52 | 1.093 |
| N21-H53 | 1.012 |
| N21-H54 | 1.011 |
| C22-H55 | 1.097 |
| N23-H56 | 1.016 |
| O24-H57 | 0.960 |

| angle | value (degrees) |
| --- | --- |
| C1-C2-O3 | 121.9 |
| C1-C2-N4 | 115.8 |
| O3-C2-N4 | 122.4 |
| C2-N4-C5 | 121.4 |
| N4-C5-C6 | 117.5 |
| C5-C6-C7 | 111.0 |
| C5-C6-C11 | 106.9 |
| C5-C6-N16 | 109.4 |
| C7-C6-C11 | 110.5 |
| C7-C6-N16 | 110.8 |
| C11-C6-N16 | 108.1 |
| C6-C7-N8 | 113.9 |
| C7-N8-C9 | 114.7 |
| C7-N8-C10 | 110.0 |

CC(=O)NC[C@](CN(C)C)([C@@H](Cl)P(C)C)N1CC[C@H](CN)[C@@H]1NO

| bond | length (Å) |
| --- | --- |
| C1-C2 | 1.509 |
| C2=O3 | 1.225 |
| C2-N4 | 1.351 |
| N4-C5 | 1.439 |
| C5-C6 | 1.537 |
| C6-C7 | 1.558 |
| C7-N8 | 1.464 |
| N8-C9 | 1.456 |
| N8-C10 | 1.453 |
| C6-C11 | 1.546 |
| C11-Cl12 | 1.805 |
| C11-P13 | 1.869 |
| P13-C14 | 1.827 |
| P13-C15 | 1.835 |
| C6-N16 | 1.468 |
| N16-C17 | 1.471 |
| C17-C18 | 1.518 |
| C18-C19 | 1.524 |
| C19-C20 | 1.517 |
| C20-N21 | 1.460 |
| C19-C22 | 1.539 |
| C22-N23 | 1.481 |
| N23-O24 | 1.442 |
| C22-N16 | 1.450 |
| C1-H25 | 1.087 |
| C1-H26 | 1.089 |
| C1-H27 | 1.088 |
| N4-H28 | 1.008 |
| C5-H29 | 1.095 |
| C5-H30 | 1.089 |
| C7-H31 | 1.095 |
| C7-H32 | 1.093 |
| C9-H33 | 1.087 |
| C9-H34 | 1.089 |
| C9-H35 | 1.100 |
| C10-H36 | 1.090 |
| C10-H37 | 1.100 |
| C10-H38 | 1.088 |
| C11-H39 | 1.091 |
| C14-H40 | 1.091 |
| C14-H41 | 1.088 |
| C14-H42 | 1.089 |
| C15-H43 | 1.090 |
| C15-H44 | 1.090 |
| C15-H45 | 1.090 |
| C17-H46 | 1.088 |
| C17-H47 | 1.091 |
| C18-H48 | 1.088 |
| C18-H49 | 1.094 |
| C19-H50 | 1.093 |
| C20-H51 | 1.091 |
| C20-H52 | 1.098 |
| N21-H53 | 1.011 |
| N21-H54 | 1.012 |
| C22-H55 | 1.091 |
| N23-H56 | 1.018 |
| O24-H57 | 0.960 |

| angle | value (degrees) |
| --- | --- |
| C1-C2-O3 | 121.6 |
| C1-C2-N4 | 115.2 |
| O3-C2-N4 | 123.2 |
| C2-N4-C5 | 121.9 |
| N4-C5-C6 | 114.3 |
| C5-C6-C7 | 103.7 |
| C5-C6-C11 | 112.3 |
| C5-C6-N16 | 110.9 |
| C7-C6-C11 | 108.1 |
| C7-C6-N16 | 112.8 |
| C11-C6-N16 | 109.0 |
| C6-C7-N8 | 116.0 |
| C7-N8-C9 | 112.1 |
| C7-N8-C10 | 111.8 |